**Geometry, computed (gas phase, Å, at the energy minimum)**

25
C10H11NO3
N 0.92 -0.68 0.96
H 2.44 0.14 3.01
C -0.23 -1.36 -2.53
C -1.32 0.58 -1.56
O 0.53 0.85 2.69
O -1.74 1.22 -4.44
H 2.20 0.29 5.50
H -2.98 -0.18 -3.71
C -1.91 -0.09 -3.90
H 0.53 0.81 5.31
C 0.52 -1.60 -1.38
C 0.35 0.34 1.49
C -0.57 0.32 -0.44
C 0.33 -0.73 -0.32
H -0.11 -2.02 -3.38
C 1.47 0.12 3.51
H 1.84 1.84 4.74
H -2.01 1.41 -1.63
C 1.51 0.81 4.85
H 1.14 -0.91 3.58
H 1.22 -2.42 -1.31
H -0.80 1.37 -4.53
C -1.13 -0.30 -2.63
O -0.55 1.03 0.75
H -1.64 -0.85 -4.63
SMILES: CCOc1nc2ccc(CO)cc2o1